Conformers (computed, isolated molecules, atoms numbered as in the SMILES, hydrogens last, ±0.1 kcal/mol)

C[C@@H]([C@@H]1CO[C@H]2CCSC[C@@H]12)[C@@H]1C[C@H]2SCCC[C@H]2S1:

conformer: shape, energy above the lowest (kcal/mol)
1: C1-C2-C3-C4 -57°; C1-C2-C12-C13 56°, 0.00
2: C1-C2-C3-C4 40°; C1-C2-C12-C13 168°, 1.66
3: C1-C2-C3-C4 45°; C1-C2-C12-C13 57°, 1.69
4: C1-C2-C3-C4 68°; C1-C2-C12-C13 -179°, 2.04

C[C@@H]([C@H]1CO[C@@H]2CCSC[C@@H]12)[C@@H]1C[C@H]2SCCC[C@@H]2S1:

1: C1-C2-C3-C4 -59°; C1-C2-C12-C13 179°; O5 on C6 equatorial; C3 on C11 equatorial; C13 on C14 equatorial; S20 on C19 equatorial, 0.00
2: C1-C2-C3-C4 160°; C1-C2-C12-C13 52°, 3.71
3: C1-C2-C3-C4 168°; C1-C2-C12-C13 54°, 4.32
4: C1-C2-C3-C4 -59°; C1-C2-C12-C13 -177°, 4.76

C[C@@H]([C@H]1CC[C@H](C(C)(C)C)CN1)C(C)(C)C:

1: C1-C2-C3-C4 -83°; C5-C6-C7-C8 -56°; C1-C2-C13-C14 163°; C2 on C3 equatorial; C7 on C6 equatorial, 0.00
2: C1-C2-C3-C4 78°; C5-C6-C7-C8 56°; C1-C2-C13-C14 -48°; C2 on C3 equatorial; C7 on C6 equatorial, 2.80
3: C1-C2-C3-C4 54°; C5-C6-C7-C8 56°; C1-C2-C13-C14 -77°; C2 on C3 equatorial; C7 on C6 equatorial, 3.36
4: C1-C2-C3-C4 175°; C5-C6-C7-C8 178°; C1-C2-C13-C14 157°; C2 on C3 equatorial; C7 on C6 equatorial, 3.38
5: C1-C2-C3-C4 52°; C5-C6-C7-C8 176°; C1-C2-C13-C14 40°; C2 on C3 equatorial; C7 on C6 equatorial, 5.16